Geometry, calculated (isolated molecules, Å, at the energy minimum):

48
C16H30N2
H 0.968 -0.439 0.984
C 2.731 2.996 -1.226
H -0.911 0.289 -0.309
H 2.307 3.928 0.700
H -1.163 -1.563 -2.985
H -2.580 -1.075 0.642
H 1.153 4.373 -0.535
C -0.071 -0.269 -0.754
H 0.105 0.177 -1.736
H -2.273 -2.157 1.978
H 2.508 3.404 -2.210
H 3.384 0.172 1.139
H 0.820 2.186 3.711
C -0.507 -1.717 -0.962
H -4.215 -2.034 -1.277
C 1.754 3.547 -0.159
C -2.484 -3.003 -2.068
H -0.247 3.392 1.780
C -0.880 -2.400 0.359
H -0.787 -3.482 0.241
N 2.030 1.001 2.497
C -1.625 -1.738 -2.011
H -2.291 -0.885 -1.841
H -0.484 1.648 1.752
C 2.564 1.464 -1.215
C -2.285 -2.100 0.888
H 3.756 3.283 -0.995
C -3.333 -3.086 0.374
C 0.879 2.358 0.250
H -2.876 -3.110 -3.081
H -4.364 -3.776 -1.365
H -2.972 -4.098 0.581
C 2.779 1.073 1.247
H 0.359 -2.249 -1.365
H 1.971 1.138 -2.070
C 1.805 1.134 0.071
H 1.988 3.111 2.763
H -4.255 -2.966 0.948
C -3.672 -2.970 -1.108
H 0.073 2.271 -0.484
C 0.266 2.436 1.645
H -0.134 -2.131 1.109
C 1.307 2.247 2.739
N 1.152 -0.173 0.023
H 3.512 0.928 -1.261
H 3.450 1.944 1.215
H 2.657 0.808 3.265
H -1.869 -3.889 -1.884
SMILES: C1CCCC(CN[C@@]23CCC[C@@H]2CCNC3)CC1

40
C13H25NS
H -1.509 0.765 -1.721
N -0.875 -0.761 0.490
C 1.331 1.936 2.029
H -1.898 -2.850 -0.805
C 2.123 2.658 0.935
H 2.800 -1.010 -0.690
H 0.493 0.083 2.658
C -2.642 -2.203 -0.325
H 0.459 2.539 2.297
C -0.363 0.569 0.791
H 4.198 2.870 0.384
H -0.165 -1.306 0.015
H -0.118 1.152 -0.106
H -3.153 -2.547 -3.043
C 3.622 0.915 -0.257
H -2.735 -2.541 0.707
H -4.840 -2.032 -3.019
H 3.908 1.771 1.704
H 4.560 0.389 -0.069
C -2.097 -0.780 -0.307
H 1.963 1.902 2.921
H -1.160 -0.884 -2.247
C 2.468 -0.090 -0.205
H 1.640 0.279 -0.815
H 2.789 -0.401 1.909
C 0.849 0.517 1.719
S -3.414 -0.193 -2.696
C -3.974 -2.344 -1.054
C -1.891 -0.255 -1.730
C -3.881 -1.927 -2.514
H 1.572 2.667 -0.009
H 2.216 3.703 1.237
C 1.955 -0.413 1.201
C 3.526 2.083 0.728
H 3.692 1.306 -1.274
H -4.731 -1.734 -0.558
H -2.822 -0.131 0.194
H -1.160 1.114 1.303
H -4.306 -3.383 -1.000
H 1.570 -1.434 1.223
SMILES: C1CCCC(CN[C@@H]2CCCSC2)CC1

45
C16H28O
C -2.194 -0.294 -0.155
H 3.079 0.227 4.350
C -2.604 0.956 -3.593
C -3.199 -1.382 -0.613
O -1.173 -0.914 0.599
H 4.988 0.079 2.955
C 4.034 0.216 2.442
H -1.042 -0.341 -1.935
C -0.318 0.013 1.236
C -1.649 2.094 -3.129
C 0.810 -0.736 1.922
H -1.809 2.443 -0.968
H 0.097 0.717 0.505
H -0.205 1.917 -1.466
H -3.749 0.988 -1.789
H 0.858 0.386 3.736
H -2.920 -1.776 -2.747
H 1.081 -1.798 0.099
H -3.430 1.331 -4.196
H -4.559 -1.267 -2.350
C 1.723 -1.405 0.888
C -3.508 -1.114 -2.108
H -2.745 -2.359 -0.454
H -0.889 0.598 1.970
C -1.753 0.350 -1.463
H 2.919 -1.300 3.514
H 1.624 1.204 2.399
H 3.042 -0.867 -0.718
C -3.032 0.318 -2.284
H 4.398 -1.546 1.269
C -1.270 1.781 -1.650
H -2.060 0.223 -4.193
H 3.932 1.291 2.264
H 4.901 -0.052 0.509
C 1.518 0.226 2.880
H -4.104 -1.343 -0.008
C 4.103 -0.506 1.100
H -2.136 3.065 -3.203
H 2.209 -2.273 1.340
C 2.898 -0.216 3.369
C 2.809 -0.509 0.287
H -2.696 0.457 0.472
H -0.763 2.136 -3.760
H 2.441 0.514 0.165
H 0.344 -1.530 2.512
SMILES: C1CCCC(CO[C@@H]2CC[C@@H]3CCC[C@H]32)CC1